Conformers (calculated, gas phase, atoms numbered as in the SMILES, hydrogens last, machine-learned potential, ±0.4 kJ/mol)

CC(C)(C)C(=O)CC(=O)C1CC1:

conformer: shape, relative energy (kJ/mol)
1: C1-C2-C5-O6 114°; C2-C5-C7-C8 -98°; C5-C7-C8-O9 118°; C7-C8-C10-C11 -147°, 0.00
2: C1-C2-C5-O6 34°; C2-C5-C7-C8 -75°; C5-C7-C8-O9 115°; C7-C8-C10-C11 -146°, 2.17

CCOCc1c(Cl)cc(C#Cc2nnon2)c(NC(C)=O)c1C:

1: C1-C2-O3-C4 179°; C2-O3-C4-C5 -177°; O3-C4-C5-C6 92°; C9-C17-N18-C19 120°; C17-N18-C19-C20 -171°, 0.00
2: C1-C2-O3-C4 180°; C2-O3-C4-C5 179°; O3-C4-C5-C6 -94°; C9-C17-N18-C19 -119°; C17-N18-C19-C20 168°, 0.13
3: C1-C2-O3-C4 -78°; C2-O3-C4-C5 -73°; O3-C4-C5-C6 107°; C9-C17-N18-C19 116°; C17-N18-C19-C20 -167°, 3.61
4: C1-C2-O3-C4 -179°; C2-O3-C4-C5 -176°; O3-C4-C5-C6 -116°; C9-C17-N18-C19 117°; C17-N18-C19-C20 -167°, 4.39
5: C1-C2-O3-C4 72°; C2-O3-C4-C5 171°; O3-C4-C5-C6 -92°; C9-C17-N18-C19 -119°; C17-N18-C19-C20 169°, 5.01